## Computed bond dissociation enthalpies of NC1COC2SCCC12 (isolated molecules, 298.15 K, machine-learned potential, ±0.02 eV)

bond: radicals formed; bond dissociation enthalpy (eV)
- N-H: [NH]C1COC2SCCC12 + hydrogen atom ([H]); 4.335
- C-H: NC1COC2SCC[C]12 + hydrogen atom ([H]); 4.324
- C-H: NC1COC2SC[CH]C12 + hydrogen atom ([H]); 4.297
- C-H: NC1[CH]OC2SCCC12 + hydrogen atom ([H]); 4.082
- C-H: NC1CO[C]2SCCC21 + hydrogen atom ([H]); 4.070
- C-H: NC1COC2S[CH]CC12 + hydrogen atom ([H]); 4.010
- C-H: N[C]1COC2SCCC12 + hydrogen atom ([H]); 3.958
- C-N: amino radical ([NH2]) + [CH]1COC2SCCC12; 3.642